One bond to hydrogen stretched or pressed: calculated positions (Å) and forces (eV/Å, ±0.009); atoms in the order of the SMILES, hydrogens last

molecule	bond	relaxed length (Å)	length (Å)	force on H, away from its neighbour (eV/Å)	energy above the relaxed shape (eV)
C/N=C(\N)Cc1ccc(Cl)cc1	C1–H14	1.096	1.424	-4.203	0.945
NC(=O)[C@H]1CC[C@H]1c1ccccc1	C11–H24	1.080	0.951	6.680	0.381
O/C(=C/[SiH3])CC1CC1	O1–H9	0.961	1.153	-5.155	0.616
NC(=O)C(=O)/C=C/[C@H](O)CF	N1–H13	1.004	0.883	8.288	0.436
COC(=O)CCB(O)O	C6–H16	1.090	0.958	6.368	0.366
O=[N+]([O-])c1ccc([C@H]2C[C@@H]2/C=C\CCl)cc1	C5–H17	1.078	1.402	-4.943	1.075
C=CO[C@H](/C=C\C(=O)OC)S(C)(=O)=O	C1–H16	1.080	1.187	-2.837	0.170

C/N=C(\N)Cc1ccc(Cl)cc1

23
positions, forces
C -0.976 1.381 -3.281 0.450 -2.409 -2.047
N 0.124 1.290 -2.338 -0.292 -0.068 -0.491
C 0.199 0.210 -1.660 -0.097 -0.218 0.096
N -0.644 -0.879 -1.779 0.061 0.099 0.031
C 1.320 0.033 -0.670 0.014 0.034 0.005
C 0.807 -0.166 0.734 0.012 -0.018 0.014
C 0.978 -1.374 1.406 -0.011 0.022 -0.013
C 0.475 -1.559 2.691 -0.006 0.001 0.013
C -0.204 -0.519 3.304 0.015 -0.025 0.011
Cl -0.832 -0.734 4.904 -0.002 -0.001 -0.003
C -0.387 0.698 2.657 -0.011 0.046 -0.009
C 0.119 0.865 1.376 -0.007 -0.017 0.007
H -0.929 2.336 -3.796 0.070 -0.242 -0.235
H -0.918 0.348 -4.259 -0.249 3.056 2.876
H -1.950 1.320 -2.783 0.003 -0.257 -0.173
H -0.681 -1.494 -0.983 0.030 0.007 -0.019
H -1.540 -0.718 -2.205 0.030 0.001 -0.051
H 1.941 0.924 -0.735 -0.007 -0.013 0.002
H 1.924 -0.828 -0.964 -0.012 0.013 -0.004
H 1.515 -2.181 0.927 0.007 -0.009 -0.005
H 0.611 -2.496 3.212 -0.001 -0.002 0.002
H -0.916 1.497 3.155 0.005 -0.014 -0.006
H -0.023 1.806 0.861 -0.003 0.014 -0.001

NC(=O)[C@H]1CC[C@H]1c1ccccc1

26
positions, forces
N 2.386 -0.546 -0.762 0.006 -0.001 -0.040
C 2.032 0.286 0.260 -0.001 0.033 -0.008
O 2.294 1.475 0.247 -0.001 -0.030 0.004
C 1.286 -0.385 1.387 -0.010 0.021 0.010
C 1.155 0.508 2.636 -0.018 -0.018 -0.028
C -0.222 0.981 2.125 0.006 0.034 0.006
C -0.275 -0.259 1.207 0.004 -0.003 0.005
C -0.860 -0.204 -0.170 -0.005 0.031 -0.026
C -1.475 -1.339 -0.704 -0.003 -0.051 0.011
C -1.981 -1.342 -1.998 0.036 0.073 0.061
C -1.885 -0.198 -2.783 2.368 -0.060 6.031
C -1.279 0.941 -2.263 0.037 -0.039 0.119
C -0.771 0.939 -0.968 0.005 0.004 0.007
H 1.933 -1.438 -0.844 0.005 0.014 0.003
H 2.675 -0.101 -1.617 -0.007 -0.013 0.034
H 1.654 -1.401 1.526 0.006 -0.014 0.005
H 1.075 -0.092 3.539 -0.001 -0.009 0.010
H 1.923 1.266 2.752 0.010 0.013 0.005
H -1.030 1.087 2.846 -0.001 0.001 -0.007
H -0.122 1.902 1.555 0.000 -0.022 0.007
H -0.728 -1.090 1.751 0.007 0.001 -0.003
H -1.560 -2.230 -0.093 0.001 -0.003 0.014
H -2.459 -2.230 -2.389 0.006 -0.002 -0.001
H -2.233 -0.194 -3.668 -2.448 0.032 -6.215
H -1.201 1.834 -2.866 -0.005 0.005 -0.007
H -0.289 1.828 -0.584 0.004 0.000 0.003

O/C(=C/[SiH3])CC1CC1

20
positions, forces
O -1.156 1.976 -1.075 -3.225 -0.125 -3.625
C -1.131 0.773 -0.432 -0.243 0.061 -0.305
C -1.908 -0.267 -0.770 0.014 -0.117 0.083
Si -1.915 -1.906 0.078 -0.012 0.005 -0.022
C -0.113 0.796 0.664 0.035 0.074 0.002
C 1.288 0.961 0.126 0.029 -0.013 0.011
C 2.438 0.394 0.906 0.010 0.004 -0.013
C 2.011 -0.249 -0.388 -0.015 0.007 0.008
H -1.928 1.919 -1.929 3.419 0.098 3.861
H -2.588 -0.126 -1.607 0.001 0.023 -0.010
H -3.064 -2.685 -0.424 0.004 -0.004 0.003
H -2.042 -1.769 1.544 0.004 -0.001 0.007
H -0.683 -2.685 -0.181 0.002 -0.004 0.003
H -0.351 1.619 1.342 0.006 -0.003 0.004
H -0.175 -0.128 1.240 -0.013 0.000 -0.009
H 1.468 1.889 -0.397 -0.003 0.001 -0.003
H 3.368 0.942 0.917 -0.019 -0.007 0.002
H 2.207 -0.129 1.823 -0.003 -0.001 0.002
H 1.492 -1.196 -0.331 0.005 0.000 0.000
H 2.652 -0.135 -1.248 0.005 0.002 -0.001

NC(=O)C(=O)/C=C/[C@H](O)CF

19
positions, forces
N -0.567 -0.814 -3.990 6.521 4.469 -1.674
C 0.069 -0.187 -2.985 0.215 0.154 0.004
O 1.064 0.504 -3.093 -0.089 -0.058 0.020
C -0.595 -0.431 -1.621 -0.030 -0.025 -0.011
O -1.572 -1.153 -1.553 0.032 0.024 -0.027
C 0.026 0.249 -0.471 -0.001 0.018 0.036
C -0.503 0.095 0.746 0.021 0.001 -0.042
C 0.036 0.728 1.982 -0.032 0.018 0.011
O 1.126 1.558 1.659 0.031 0.019 0.015
C 0.456 -0.343 2.967 -0.029 0.001 0.027
F 0.912 0.285 4.120 0.001 0.000 -0.007
H -0.215 -0.733 -4.924 0.034 0.036 0.046
H -1.279 -1.303 -3.806 -6.692 -4.609 1.634
H 0.891 0.868 -0.651 0.000 -0.005 0.000
H -1.380 -0.532 0.860 -0.014 -0.011 0.006
H -0.767 1.314 2.449 0.018 -0.011 -0.006
H 1.500 1.876 2.485 -0.013 -0.009 -0.020
H -0.380 -0.985 3.240 0.005 -0.001 -0.001
H 1.275 -0.933 2.561 0.023 -0.010 -0.010

COC(=O)CCB(O)O

18
positions, forces
C 1.755 -2.445 1.264 0.033 -0.002 -0.002
O 0.717 -1.491 1.524 0.000 -0.007 0.013
C 0.457 -0.657 0.516 -0.043 0.019 0.014
O 1.078 -0.686 -0.525 0.017 -0.009 -0.013
C -0.684 0.268 0.841 0.062 -0.067 -0.065
C -0.683 1.588 0.064 4.019 -3.707 -2.663
B -1.028 1.522 -1.482 0.094 -0.071 -0.034
O -1.955 2.407 -1.955 -0.013 0.003 -0.004
O -0.454 0.658 -2.356 -0.008 -0.003 -0.025
H 1.493 -3.063 0.410 0.001 -0.001 0.003
H 1.831 -3.043 2.165 -0.004 0.004 -0.003
H 2.693 -1.934 1.061 -0.017 -0.011 0.003
H -0.659 0.440 1.915 -0.006 0.016 0.016
H -1.599 -0.300 0.650 0.011 0.002 -0.004
H 0.296 2.063 0.180 0.048 -0.069 -0.058
H -1.314 2.176 0.482 -4.197 3.895 2.786
H -2.069 2.310 -2.904 0.007 0.001 0.040
H 0.207 0.109 -1.910 -0.002 0.007 -0.001

O=[N+]([O-])c1ccc([C@H]2C[C@@H]2/C=C\CCl)cc1

28
positions, forces
O -2.309 2.997 3.745 0.023 -0.067 0.134
N -1.572 2.032 3.894 -0.099 0.133 -0.040
O -1.357 1.479 4.962 0.016 -0.032 0.042
C -0.897 1.502 2.706 -0.264 0.341 -0.020
C -1.127 2.101 1.477 -2.625 3.312 -0.401
C -0.480 1.590 0.360 -0.177 0.229 -0.057
C 0.388 0.500 0.465 0.018 -0.019 0.095
C 1.039 -0.019 -0.757 0.011 -0.020 0.005
C 2.372 -0.724 -0.716 -0.008 0.013 -0.003
C 1.131 -1.514 -0.997 0.012 -0.003 -0.015
C 0.895 -2.055 -2.362 -0.036 0.016 0.017
C -0.186 -1.807 -3.108 0.024 -0.008 0.014
C -1.344 -0.986 -2.662 0.019 0.015 0.004
Cl -1.358 0.603 -3.514 -0.006 0.001 0.003
C 0.593 -0.079 1.722 0.001 -0.005 -0.012
C -0.046 0.417 2.848 0.052 -0.051 -0.077
H -2.000 3.195 1.389 3.069 -3.859 0.360
H -0.651 2.039 -0.609 0.010 -0.009 -0.016
H 0.854 0.570 -1.644 -0.002 0.011 -0.011
H 2.848 -0.841 0.246 -0.005 -0.002 -0.003
H 3.042 -0.536 -1.542 -0.008 -0.002 0.005
H 0.778 -2.129 -0.177 -0.004 0.002 -0.001
H 1.668 -2.693 -2.773 0.012 -0.010 -0.006
H -0.247 -2.222 -4.106 -0.005 0.001 -0.013
H -2.288 -1.457 -2.912 -0.016 -0.010 -0.004
H -1.315 -0.765 -1.601 0.001 -0.002 -0.003
H 1.259 -0.925 1.830 -0.001 0.007 0.003
H 0.104 -0.019 3.823 -0.010 0.017 -0.002

C=CO[C@H](/C=C\C(=O)OC)S(C)(=O)=O

26
positions, forces
C -3.804 1.404 1.539 0.385 2.519 0.663
C -2.820 0.666 1.043 0.076 0.155 0.033
O -1.561 1.196 0.884 -0.003 -0.022 -0.004
C -0.591 0.341 0.336 -0.023 -0.003 0.006
C 0.750 0.835 0.761 -0.012 -0.002 0.005
C 1.868 0.108 0.820 0.040 0.013 0.004
C 1.928 -1.344 0.524 0.026 0.010 0.001
O 0.995 -2.108 0.528 -0.023 -0.023 -0.001
O 3.189 -1.712 0.272 0.004 0.016 0.002
C 3.345 -3.097 -0.063 -0.020 -0.009 -0.009
S -0.745 0.355 -1.486 0.022 -0.008 -0.027
C -0.646 2.074 -1.877 -0.004 -0.015 -0.012
O 0.392 -0.314 -2.046 -0.019 0.012 0.011
O -2.074 -0.095 -1.783 0.009 -0.002 0.008
H -4.779 0.965 1.664 -0.032 0.069 0.032
H -3.633 2.539 1.842 -0.391 -2.714 -0.727
H -2.934 -0.364 0.734 -0.027 -0.005 0.001
H -0.745 -0.707 0.594 0.005 0.009 0.001
H 0.788 1.890 1.002 0.002 0.000 -0.003
H 2.804 0.577 1.086 -0.023 -0.011 -0.005
H 3.033 -3.721 0.770 0.002 0.001 0.001
H 4.399 -3.228 -0.271 0.006 0.000 0.003
H 2.743 -3.336 -0.935 0.002 -0.001 0.001
H -1.427 2.603 -1.341 -0.002 0.007 0.003
H 0.344 2.439 -1.619 0.002 0.011 0.006
H -0.804 2.137 -2.952 -0.001 -0.004 0.006